**Conformers, calculated (isolated molecules, atoms numbered as in the SMILES, hydrogens last, machine-learned potential, ±0.1 kcal/mol)**

**CC(=O)ONc1cocn1**

conformer: shape | ΔE (kcal/mol)
- 1: C1-C2-O4-N5 178°; C2-O4-N5-C6 111°; O4-N5-C6-C7 19°; hydrogen bond N5-H···O3 2.02 Å | 0.00
- 2: C1-C2-O4-N5 180°; C2-O4-N5-C6 -110°; O4-N5-C6-C7 -18°; hydrogen bond N5-H···O3 2.02 Å | 0.00
- 3: C1-C2-O4-N5 179°; C2-O4-N5-C6 -109°; O4-N5-C6-C7 -17°; hydrogen bond N5-H···O3 2.03 Å | 0.01
- 4: C1-C2-O4-N5 179°; C2-O4-N5-C6 109°; O4-N5-C6-C7 17°; hydrogen bond N5-H···O3 2.03 Å | 0.05
- 5: C1-C2-O4-N5 1°; C2-O4-N5-C6 113°; O4-N5-C6-C7 -20° | 3.10

**CN(C)c1cc(CCO)cc2ncccc12**

- 1: C1-N2-C4-C5 19°; C5-C6-C7-C8 78°; C6-C7-C8-O9 63°; C7-C8-O9-H28 -53° | 0.00
- 2: C1-N2-C4-C5 -19°; C5-C6-C7-C8 87°; C6-C7-C8-O9 -62°; C7-C8-O9-H28 64° | 0.21
- 3: C1-N2-C4-C5 -18°; C5-C6-C7-C8 80°; C6-C7-C8-O9 -177°; C7-C8-O9-H28 -177° | 1.27
- 4: C1-N2-C4-C5 -19°; C5-C6-C7-C8 -83°; C6-C7-C8-O9 175°; C7-C8-O9-H28 66° | 1.30

**C1CC[C@]23CC[C@H]2CCSCC[C@H]3C1**

- 1: C5 on C4 axial; C7 on C4 equatorial; C12 on C13 equatorial | 0.00
- 2: C5 on C4 axial; C7 on C4 equatorial; C12 on C13 equatorial | 1.93
- 3: differs in other angles | 3.47
- 4: differs in other angles | 5.73
- 5: differs in other angles | 7.10

**O=Cc1cnc(C(F)F)cc1CO**

- 1: O1-C2-C3-C4 175°; N5-C6-C7-F8 -126°; C10-C11-C12-O13 -115°; C11-C12-O13-H20 -78°; hydrogen bond O13-H···O1 1.97 Å | 0.00
- 2: O1-C2-C3-C4 179°; N5-C6-C7-F8 -122°; C10-C11-C12-O13 0°; C11-C12-O13-H20 -180° | 0.93
- 3: O1-C2-C3-C4 3°; N5-C6-C7-F8 -120°; C10-C11-C12-O13 -121°; C11-C12-O13-H20 64° | 3.37
- 4: O1-C2-C3-C4 0°; N5-C6-C7-F8 121°; C10-C11-C12-O13 -1°; C11-C12-O13-H20 -180° | 4.01
- 5: O1-C2-C3-C4 2°; N5-C6-C7-F8 -125°; C10-C11-C12-O13 -117°; C11-C12-O13-H20 179° | 4.14